## Binding of pairs of molecules (calculated, isolated molecules, best geometry found, against the relaxed molecules far apart, machine-learned potential, ±0.1 kcal/mol)

| pair | energy gained on contact (kcal/mol) | closest contact |
| --- | --- | --- |
| C=C/C=N/CCl with CC (ethane) | 2.7 | N···H 2.81 Å |
| C=CCS with N#Cc1ccccc1 (benzonitrile) | 4.8 | H···N 2.56 Å |
| C[N+](C)(C)C (tetramethylammonium) with CS(C)(=O)=O (dimethyl sulfone) | 17.8 | H···O 2.26 Å |